# Isomers of C12H15NOS, computed (isolated molecules, 298.15 K, ±3 kJ/mol)

isomer: enthalpy above the lowest of these (kJ/mol)
- NC(=O)CSc1cccc2c1CCCC2: 0.0
- O=C(Nc1ccccc1)[C@@H]1CCCCS1: 20.4
- O=C(N[C@@H]1CCCSC1)c1ccccc1: 23.5
- CC(=O)Nc1cccc2c1CCCCS2: 27.5
- CSN1C[C@@H](Cc2ccccc2)CC1=O: 77.2
- CSc1cccc(/C=C\CNC(C)=O)c1: 92.3
- Nc1ccc(CC(=O)SCC2CC2)cc1: 144.2
- Nc1ccc(COC(=S)CC2CC2)cc1: 200.5
- S=C(CC1CCC1)OCc1ccncc1: 223.4
- C=C[C@@H](S)N/C=C\c1ccc(OC)cc1: 252.5
- C=C[C@@H](N/C=C\S)c1ccc(OC)cc1: 256.9
- COc1scnc1C#CC1CCCCC1: 301.8